## Computed conformers (isolated molecules, atoms numbered as in the SMILES, hydrogens last, from a machine-learned potential, ±0.4 kJ/mol)

### C[C@H](C1CC1)[C@@H]1C[C@H]2CCN[C@@H]2O1

conformer	shape	relative energy (kJ/mol)
1	C1-C2-C3-C4 84°; C1-C2-C6-C7 56°	0.00
2	C1-C2-C3-C4 75°; C1-C2-C6-C7 -178°	0.16
3	C1-C2-C3-C4 154°; C1-C2-C6-C7 56°	4.52
4	C1-C2-C3-C4 80°; C1-C2-C6-C7 -67°	4.80
5	C1-C2-C3-C4 75°; C1-C2-C6-C7 -177°	5.02

### O=C=C(CCCO)C(F)F

conformer	shape	relative energy (kJ/mol)
1	C2-C3-C4-C5 98°; C3-C4-C5-C6 -54°; C4-C5-C6-O7 -51°; C5-C6-O7-H17 180°; C2-C3-C8-F9 126°	0.00
2	C2-C3-C4-C5 66°; C3-C4-C5-C6 60°; C4-C5-C6-O7 61°; C5-C6-O7-H17 -88°; C2-C3-C8-F9 123°	2.74
3	C2-C3-C4-C5 104°; C3-C4-C5-C6 -178°; C4-C5-C6-O7 62°; C5-C6-O7-H17 180°; C2-C3-C8-F9 -120°	4.56
4	C2-C3-C4-C5 -3°; C3-C4-C5-C6 179°; C4-C5-C6-O7 -63°; C5-C6-O7-H17 178°; C2-C3-C8-F9 -124°	5.82

### CC(C)(C)C1(S(=O)(=O)[C@H]2CC[C@H](O)C[C@H](N)O2)CCCC1

conformer	shape	relative energy (kJ/mol)
1	C1-C2-C5-S6 72°; C2-C5-S6-O7 77°; C5-S6-C9-C10 160°; C11-C12-O13-H37 -69°; C14-C15-N16-H41 161°	0.00
2	C1-C2-C5-S6 -56°; C2-C5-S6-O7 -172°; C5-S6-C9-C10 124°; C11-C12-O13-H37 65°; C14-C15-N16-H41 -58°	4.22
3	C1-C2-C5-S6 -164°; C2-C5-S6-O7 -166°; C5-S6-C9-C10 176°; C11-C12-O13-H37 -65°; C14-C15-N16-H41 83°	6.39
4	C1-C2-C5-S6 -61°; C2-C5-S6-O7 172°; C5-S6-C9-C10 140°; C11-C12-O13-H37 -176°; C14-C15-N16-H41 172°	8.39
5	C1-C2-C5-S6 -65°; C2-C5-S6-O7 -179°; C5-S6-C9-C10 -175°; C11-C12-O13-H37 -67°; C14-C15-N16-H41 50°	9.92